# Bonds broken and formed, computed (gas phase, 298.15 K, bond dissociation enthalpies in kcal/mol, machine-learned potential, ±0.5 kcal/mol)

CC(=O)N=CP(C)C + C → CC=NC(C)=O + CPC
Broken: C-P in CC(=O)N=CP(C)C 73.3, C-H in C 104.7
Formed: C-C in CC=NC(C)=O 92.9, P-H in CPC 80.1
ΔH = 178.0 - 173.0 = 5.0 kcal/mol